## Deprotonation enthalpies of C#CC(C)OC(C)=O, computed (gas phase, 298.15 K, ±0.02 eV)

ion formed	atom	deprotonation enthalpy (eV)
C#CC(C)OC([CH2-])=O	C	15.939
[C-]#CC(C)OC(C)=O	C	16.087